Reaction enthalpies from bond strengths, calculated (isolated molecules, 298.15 K, bond dissociation enthalpies in kJ/mol, ±1.8 kJ/mol)

O=C=NCF + methane, C → CC(F)N=C=O + hydrogen, [H][H]
Broken: C-H in O=C=NCF 398.7, C-H in methane, C 438.0
Formed: C-C in CC(F)N=C=O 374.6, H-H in hydrogen, [H][H] 435.4
ΔH = 836.7 - 810.0 = 26.7 kJ/mol